## Conformers, computed (isolated molecules, atoms numbered as in the SMILES, hydrogens last, ±0.004 eV)

### NC/C=C\[C@H]1C[C@@H]1[SiH3]

conformer	shape	energy above the lowest (eV)
1	H9-N1-C2-C3 66°; N1-C2-C3-C4 -126°; C3-C4-C5-C6 150°	0.000
2	H9-N1-C2-C3 54°; N1-C2-C3-C4 -119°; C3-C4-C5-C6 150°	0.000
3	H9-N1-C2-C3 177°; N1-C2-C3-C4 124°; C3-C4-C5-C6 -148°	0.076
4	H9-N1-C2-C3 -55°; N1-C2-C3-C4 114°; C3-C4-C5-C6 -146°	0.084
5	H9-N1-C2-C3 -62°; N1-C2-C3-C4 -123°; C3-C4-C5-C6 61°	0.089

### NC/C=C/[C@H]1C[C@H]1c1ccccc1

conformer	shape	energy above the lowest (eV)
1	H14-N1-C2-C3 -176°; N1-C2-C3-C4 -121°; C3-C4-C5-C6 149°; C6-C7-C8-C9 -34°	0.000
2	H14-N1-C2-C3 -65°; N1-C2-C3-C4 122°; C3-C4-C5-C6 146°; C6-C7-C8-C9 -39°	0.005
3	H14-N1-C2-C3 53°; N1-C2-C3-C4 -114°; C3-C4-C5-C6 149°; C6-C7-C8-C9 -34°	0.005
4	H14-N1-C2-C3 -50°; N1-C2-C3-C4 108°; C3-C4-C5-C6 3°; C6-C7-C8-C9 150°	0.018
5	H14-N1-C2-C3 -177°; N1-C2-C3-C4 -126°; C3-C4-C5-C6 8°; C6-C7-C8-C9 -17°	0.055

### NC/C=C/[C@H]1C[C@@H]1c1ccccc1

conformer	shape	energy above the lowest (eV)
1	H14-N1-C2-C3 65°; N1-C2-C3-C4 -122°; C3-C4-C5-C6 146°; C6-C7-C8-C9 43°	0.000
2	H14-N1-C2-C3 -65°; N1-C2-C3-C4 -116°; C3-C4-C5-C6 146°; C6-C7-C8-C9 -135°	0.004
3	H14-N1-C2-C3 -176°; N1-C2-C3-C4 6°; C3-C4-C5-C6 20°; C6-C7-C8-C9 147°	0.021
4	H14-N1-C2-C3 175°; N1-C2-C3-C4 -5°; C3-C4-C5-C6 -93°; C6-C7-C8-C9 146°	0.041
5	H14-N1-C2-C3 -65°; N1-C2-C3-C4 -118°; C3-C4-C5-C6 -25°; C6-C7-C8-C9 -132°	0.072

### NC/C=C\[C@H]1C[C@H]1c1ccccc1

conformer	shape	energy above the lowest (eV)
1	H14-N1-C2-C3 -59°; N1-C2-C3-C4 121°; C3-C4-C5-C6 -141°; C6-C7-C8-C9 20°	0.000
2	H14-N1-C2-C3 -62°; N1-C2-C3-C4 -116°; C3-C4-C5-C6 147°; C6-C7-C8-C9 146°	0.037
3	H14-N1-C2-C3 64°; N1-C2-C3-C4 -123°; C3-C4-C5-C6 147°; C6-C7-C8-C9 147°	0.042
4	H14-N1-C2-C3 177°; N1-C2-C3-C4 128°; C3-C4-C5-C6 142°; C6-C7-C8-C9 -26°	0.045

### NC/C=C\[C@H]1C[C@@H]1c1ccccc1

conformer	shape	energy above the lowest (eV)
1	H14-N1-C2-C3 61°; N1-C2-C3-C4 116°; C3-C4-C5-C6 148°; C6-C7-C8-C9 -30°	0.000
2	H14-N1-C2-C3 -169°; N1-C2-C3-C4 -114°; C3-C4-C5-C6 153°; C6-C7-C8-C9 150°	0.056
3	H14-N1-C2-C3 -177°; N1-C2-C3-C4 -129°; C3-C4-C5-C6 -148°; C6-C7-C8-C9 -29°	0.062
4	H14-N1-C2-C3 -65°; N1-C2-C3-C4 135°; C3-C4-C5-C6 48°; C6-C7-C8-C9 148°	0.087
5	H14-N1-C2-C3 -61°; N1-C2-C3-C4 -124°; C3-C4-C5-C6 66°; C6-C7-C8-C9 -124°	0.125

### Nc1ccc([C@H]2C[C@H]2/C=C\C(=O)O)cc1

conformer	shape	energy above the lowest (eV)
1	H16-N1-C2-C3 -157°; C4-C5-C6-C7 -145°; C7-C8-C9-C10 -145°; C9-C10-C11-O12 -2°; C10-C11-O13-H26 -180°	0.000
2	H16-N1-C2-C3 27°; C4-C5-C6-C7 -144°; C7-C8-C9-C10 -147°; C9-C10-C11-O12 2°; C10-C11-O13-H26 -180°	0.002
3	H16-N1-C2-C3 27°; C4-C5-C6-C7 -148°; C7-C8-C9-C10 -144°; C9-C10-C11-O12 -3°; C10-C11-O13-H26 180°	0.002
4	H16-N1-C2-C3 -157°; C4-C5-C6-C7 -142°; C7-C8-C9-C10 -147°; C9-C10-C11-O12 178°; C10-C11-O13-H26 180°	0.065
5	H16-N1-C2-C3 27°; C4-C5-C6-C7 -148°; C7-C8-C9-C10 -145°; C9-C10-C11-O12 178°; C10-C11-O13-H26 180°	0.065